Distorted molecules: computed positions (pm), relaxed positions (pm), forces (nN, ±0.014) and work on the way back, half of force times distance (zJ); atoms in the order of the SMILES, hydrogens last

# C[C@H]1C(=O)NC(=O)[C@@H]1[S@](C)=O

C1: at (-93.0, 178.1, -153.3); relaxed (-93.0, 178.1, -153.3); force (0.105, 0.275, 0.020); work (0)
C2: at (7.7, 117.5, -56.1); relaxed (7.7, 117.5, -56.1); force (-0.828, -0.904, -0.636); work (0)
C3: at (-2.3, 185.6, 79.4); relaxed (-2.3, 185.6, 79.4); force (-0.087, -0.355, 0.009); work (0)
O4: at (16.8, 301.8, 103.9); relaxed (16.8, 301.8, 103.9); force (0.021, -0.068, -0.074); work (0)
N5: at (-43.4, 90.4, 171.3); relaxed (-43.4, 90.4, 171.3); force (0.197, -0.154, -0.427); work (0)
C6: at (-61.7, -35.7, 119.2); relaxed (-61.7, -35.7, 119.2); force (-0.719, -0.601, -1.150); work (0)
O7: at (-105.2, -130.8, 179.2); relaxed (-105.2, -130.8, 179.2); force (0.117, 0.070, 0.246); work (0)
C8: at (-22.7, -34.5, -31.2); relaxed (-16.9, -30.8, -25.9); force (5.856, 4.612, 5.878); work (41)
S9: at (141.6, -120.0, -46.8); relaxed (141.6, -120.0, -46.8); force (-0.444, -0.311, -0.498); work (0)
C10: at (87.1, -284.4, -1.6); relaxed (87.1, -284.4, -1.6); force (0.220, -0.100, -0.019); work (0)
O11: at (230.1, -70.9, 61.1); relaxed (230.1, -70.9, 61.1); force (-0.440, 0.156, 0.055); work (0)
H12: at (-195.0, 162.0, -118.3); relaxed (-195.0, 162.0, -118.3); force (-0.017, -0.001, 0.006); work (0)
H13: at (-76.3, 285.1, -162.2); relaxed (-76.3, 285.1, -162.2); force (-0.044, 0.041, -0.037); work (0)
H14: at (-82.6, 132.6, -251.6); relaxed (-82.6, 132.6, -251.6); force (-0.002, -0.010, -0.024); work (0)
H15: at (109.0, 134.6, -93.0); relaxed (109.0, 134.6, -93.0); force (0.007, -0.178, 0.005); work (0)
H16: at (-60.4, 111.9, 268.2); relaxed (-60.4, 111.9, 268.2); force (0.038, -0.067, 0.028); work (0)
H17: at (-90.2, -78.1, -91.1); relaxed (-90.2, -78.1, -91.1); force (-3.901, -2.419, -3.418); work (0)
H18: at (11.3, -317.5, -72.4); relaxed (11.3, -317.5, -72.4); force (-0.013, 0.015, -0.012); work (0)
H19: at (48.1, -283.9, 99.8); relaxed (48.1, -283.9, 99.8); force (-0.020, 0.010, 0.020); work (0)
H20: at (175.4, -347.5, -9.4); relaxed (175.4, -347.5, -9.4); force (-0.052, -0.012, 0.030); work (0)

Sum of the work: 41 zJ. Energy above the relaxed shape: 39 zJ

# N#CC/C=C/C=C\C=C\F

N1: at (-81.6, 218.4, 286.7); relaxed (-83.0, 203.1, 291.0); force (3.451, -5.441, -0.084); work (39)
C2: at (-1.5, 129.0, 282.0); relaxed (11.2, 136.1, 287.7); force (2.240, 6.052, -0.416); work (35)
C3: at (146.4, 63.8, 271.2); relaxed (129.3, 50.5, 280.1); force (-38.819, -20.276, -7.203); work (435)
C4: at (155.0, -15.5, 151.3); relaxed (140.9, -22.8, 149.3); force (-3.262, -2.614, -9.932); work (42)
C5: at (65.9, -18.4, 29.0); relaxed (54.1, -13.6, 47.7); force (-5.096, 27.435, 40.150); work (471)
C6: at (64.7, -81.0, -63.7); relaxed (70.5, -86.9, -76.2); force (3.631, -24.953, -37.074); work (316)
C7: at (-14.5, -88.6, -187.6); relaxed (-13.0, -82.1, -181.9); force (0.363, 6.915, 12.183); work (57)
C8: at (-126.1, -8.0, -206.6); relaxed (-133.9, -3.0, -191.4); force (3.846, 5.854, 13.842); work (105)
C9: at (-194.2, -11.8, -311.2); relaxed (-208.9, -6.1, -301.5); force (-9.855, 13.006, 5.509); work (136)
F10: at (-301.3, 80.5, -311.3); relaxed (-320.8, 66.5, -311.9); force (1.755, -2.848, -2.167); work (3)
H11: at (128.1, -13.2, 358.8); relaxed (125.5, -20.5, 363.0); force (0.784, 1.251, -2.111); work (-10)
H12: at (214.9, 96.2, 296.4); relaxed (217.6, 112.6, 296.6); force (32.059, 18.882, 11.687); work (199)
H13: at (216.9, -98.2, 121.6); relaxed (227.4, -87.4, 140.3); force (2.354, -0.118, 2.304); work (33)
H14: at (-33.5, 48.2, 55.0); relaxed (-31.9, 51.5, 58.4); force (3.553, -1.671, -1.355); work (-2)
H15: at (159.7, -144.6, -75.2); relaxed (157.7, -150.9, -83.1); force (-1.845, 0.419, -0.128); work (1)
H16: at (2.6, -154.4, -253.9); relaxed (11.6, -142.4, -268.5); force (2.889, -7.604, -7.231); work (20)
H17: at (-151.7, 81.4, -101.3); relaxed (-165.6, 60.0, -109.5); force (0.976, -4.561, -5.955); work (66)
H18: at (-175.9, -77.1, -372.8); relaxed (-188.6, -64.5, -390.1); force (0.976, -9.730, -12.019); work (36)

Sum of the work: 1984 zJ. Energy above the relaxed shape: 1804 zJ